Calculated electron affinities of radicals (isolated molecules, 298.15 K, from a machine-learned potential, ±0.02 eV):

| radical | anion | electron affinity (eV) |
| --- | --- | --- |
| NC(=O)[CH]CCCCC1CC1 | NC(=O)[CH-]CCCCC1CC1 | 1.449 |
| CC(C)(C)CNS(=O)(=O)[CH]S | CC(C)(C)CNS(=O)(=O)[CH-]S | 2.205 |
| [NH]C(=O)CCCCCC1CC1 | [NH-]C(=O)CCCCCC1CC1 | 3.026 |
| CC(C)(C)CNS(=O)(=O)C[S] | CC(C)(C)CNS(=O)(=O)C[S-] | 3.081 |
| CC(C)(C)C[N]S(=O)(=O)CS | CC(C)(C)C[N-]S(=O)(=O)CS | 3.247 |
| [C]#Cc1cc([N+](=O)[O-])oc1CN | [C-]#Cc1cc([N+](=O)[O-])oc1CN | 3.803 |